Distorted molecules: calculated positions (Å), displacements from the relaxed shape (Å), forces (eV/Å, ±0.009) and work on the way back, half of force times distance (eV); atoms in the order of the SMILES, hydrogens last

O=C1NC(=O)[C@@H](F)[C@H]1F:

atom x y z dx dy dz Fx Fy Fz work
O1 0.049 0.995 2.268 -0.005 -0.024 -0.014 0.033 -0.911 -2.544 -0.029
C2 -0.078 0.465 1.149 -0.031 0.008 -0.082 1.912 1.631 5.498 0.249
N3 -1.254 0.130 0.626 -0.023 0.013 0.040 1.365 -1.324 -3.919 0.103
C4 -1.026 -0.367 -0.687 0.040 -0.008 0.017 -2.481 -0.872 -0.680 0.052
O5 -1.887 -0.828 -1.436 0.042 -0.060 -0.008 2.042 1.023 1.570 -0.006
C6 0.483 -0.152 -0.983 0.059 0.050 0.049 -2.202 -2.095 -4.739 0.233
F7 0.505 0.990 -1.741 -0.058 -0.005 -0.048 0.442 0.702 0.549 0.028
C8 1.089 -0.099 0.296 0.019 -0.003 -0.048 0.636 1.286 2.844 0.064
F9 2.203 0.674 0.379 0.022 -0.006 0.016 -0.051 0.103 -0.054 0.001
H10 -2.134 0.209 1.027 0.003 -0.042 0.022 -1.557 0.298 0.924 -0.002
H11 0.782 -0.951 -1.693 -0.017 0.049 -0.028 0.144 0.285 0.718 0.004
H12 1.345 -1.079 0.702 0.026 0.014 -0.012 -0.282 -0.127 -0.169 0.004

Sum of the work: 0.701 eV. Energy above the relaxed shape: 0.680 eV

CC(=O)CCC(=O)OC[C@H]1CO1:

atom x y z dx dy dz Fx Fy Fz work
C1 -0.871 1.372 -3.196 0.013 -0.071 -0.121 -1.326 10.717 5.316 0.711
C2 -0.226 1.642 -1.744 0.013 0.236 -0.027 9.014 -4.791 -12.216 0.342
O3 -0.860 1.580 -0.872 0.002 -0.032 -0.173 -8.827 0.795 12.598 1.111
C4 1.373 1.196 -1.642 0.129 0.104 0.042 -7.802 -8.994 -1.481 1.002
C5 1.789 0.906 -0.384 0.050 0.057 -0.110 -0.649 -1.780 7.262 0.466
C6 0.979 -0.414 0.361 -0.090 -0.057 0.032 2.578 2.920 -2.856 0.245
O7 0.567 -1.330 -0.272 0.024 -0.092 0.031 -0.710 -0.741 -0.280 -0.021
O8 1.044 -0.302 1.671 -0.119 0.040 0.002 0.622 0.957 -0.626 0.018
C9 0.414 -1.314 2.362 -0.091 0.102 0.005 10.790 -6.851 0.343 0.839
C10 -0.831 -1.086 2.577 0.100 -0.028 -0.021 -13.219 2.093 2.399 0.715
C11 -1.953 -1.677 1.643 0.023 -0.136 -0.060 2.141 2.736 6.086 0.344
O12 -1.612 -2.288 2.969 0.144 -0.132 -0.013 -0.329 2.066 -1.055 0.153
H13 -0.307 2.035 -3.825 0.006 -0.040 -0.071 -0.305 0.626 -0.841 -0.016
H14 -1.905 1.794 -2.886 0.000 -0.008 0.107 1.330 -1.113 -1.649 0.084
H15 -0.767 0.518 -3.545 0.115 0.083 -0.053 0.533 -8.197 -2.441 0.245
H16 1.637 1.934 -2.075 -0.137 0.002 0.064 5.302 8.938 -5.571 0.533
H17 1.424 0.198 -2.281 -0.002 -0.025 0.037 -0.170 2.275 0.699 0.015
H18 1.555 1.701 0.348 0.009 -0.003 -0.021 0.526 -0.157 -0.293 -0.006
H19 2.830 0.676 -0.382 0.015 0.009 -0.115 0.821 -0.292 0.546 0.027
H20 0.474 -2.476 1.887 -0.097 -0.141 0.107 0.209 3.220 0.573 0.206
H21 1.092 -1.481 3.296 0.050 0.044 0.000 -1.388 0.526 -1.160 0.023
H22 -1.155 -0.093 3.205 -0.054 0.052 0.049 0.718 -2.491 -1.623 0.124
H23 -1.640 -2.291 0.954 0.049 -0.149 0.102 1.460 -2.775 -3.949 -0.041
H24 -2.799 -1.072 1.524 0.101 -0.086 -0.099 -1.322 0.313 0.219 0.091

Sum of the work: 7.211 eV. Energy above the relaxed shape: 7.117 eV

C#C[C@H]1CC[C@@H]1O:

atom x y z dx dy dz Fx Fy Fz work
C1 1.935 -0.838 -2.126 -0.040 -0.162 -0.011 1.801 1.764 -1.063 0.173
C2 1.142 -0.529 -1.236 0.084 0.107 0.096 7.324 -1.591 -6.538 0.091
C3 0.104 -0.409 -0.532 0.135 0.129 -0.153 -9.544 -3.928 5.772 1.339
C4 0.258 -1.005 1.299 0.030 -0.191 0.174 2.583 14.874 -6.854 1.978
C5 -0.702 0.361 1.359 0.073 0.046 -0.091 1.461 -0.832 5.172 0.201
C6 -0.441 0.852 -0.001 0.081 -0.018 -0.049 -1.938 0.860 0.663 0.102
O7 -1.663 1.426 -0.516 -0.017 0.011 0.070 1.758 1.156 -4.905 0.180
H8 2.736 -0.573 -2.905 -0.043 0.149 -0.100 -1.681 -1.053 1.737 0.129
H9 -0.738 -1.229 -0.705 0.159 -0.120 0.011 1.419 2.004 -0.324 0.009
H10 0.035 -1.793 1.668 0.026 0.022 0.184 -2.842 -9.883 4.057 -0.228
H11 1.269 -0.637 1.167 0.022 -0.092 -0.228 0.329 -0.766 1.456 0.127
H12 -0.648 1.086 2.361 -0.073 0.123 0.063 0.811 -1.394 -2.673 0.200
H13 -1.665 0.024 1.604 0.128 0.092 0.095 -1.732 -0.659 -0.868 0.182
H14 0.303 1.589 0.059 -0.017 0.022 0.012 1.216 1.154 -0.309 -0.001
H15 -1.437 1.810 -1.574 -0.064 0.015 -0.150 -0.963 -1.708 4.679 0.333

Sum of the work: 4.818 eV. Energy above the relaxed shape: 5.101 eV

CO[P@](C)(=O)OCCF:

atom x y z dx dy dz Fx Fy Fz work
C1 0.936 -2.050 0.645 0.000 0.000 0.000 -0.016 -0.021 -0.015 0.000
O2 0.168 -1.154 1.461 0.000 0.000 0.000 0.031 -0.006 0.030 0.000
P3 -0.724 -0.071 0.743 0.000 0.000 0.000 -0.058 -0.056 -0.048 0.000
C4 -1.415 0.781 2.142 0.000 0.000 0.000 0.007 -0.017 -0.018 0.000
O5 -1.673 -0.559 -0.259 0.000 0.000 0.000 -0.017 0.017 0.023 0.000
O6 0.352 0.932 0.128 0.000 0.000 0.000 0.057 -0.066 -0.181 0.000
C7 0.217 1.402 -1.216 0.000 0.000 0.000 0.264 1.221 0.400 0.000
C8 0.748 0.479 -2.227 0.055 0.093 -0.011 -2.413 -4.596 0.846 0.285
F9 2.041 0.123 -2.020 0.000 0.000 0.000 1.013 0.453 0.040 0.000
H10 1.652 -1.491 0.045 0.000 0.000 0.000 0.000 0.001 0.003 0.000
H11 1.460 -2.712 1.326 0.000 0.000 0.000 -0.007 0.007 -0.005 0.000
H12 0.274 -2.625 0.001 0.000 0.000 0.000 0.011 0.007 0.004 0.000
H13 -2.061 0.099 2.690 0.000 0.000 0.000 0.003 0.000 -0.003 0.000
H14 -0.624 1.141 2.793 0.000 0.000 0.000 0.014 0.012 0.023 0.000
H15 -2.006 1.620 1.783 0.000 0.000 0.000 -0.006 0.010 -0.006 0.000
H16 0.823 2.303 -1.273 0.000 0.000 0.000 -0.140 0.285 0.287 0.000
H17 -0.824 1.642 -1.435 0.000 0.000 0.000 0.077 -0.089 -0.091 0.000
H18 0.570 0.780 -3.225 0.000 0.000 0.000 0.149 0.763 -0.978 0.000
H19 0.142 -0.546 -2.112 0.000 0.000 0.000 1.032 2.077 -0.313 0.000

Sum of the work: 0.285 eV. Energy above the relaxed shape: 0.303 eV

COC[C@@H]1CC[C@@H](CCl)CC1:

atom x y z dx dy dz Fx Fy Fz work
C1 -4.226 -0.187 -0.565 0.049 0.002 -0.105 -1.348 -4.288 3.789 0.236
O2 -3.081 0.046 0.283 -0.063 0.032 0.145 0.556 -1.528 -5.028 0.406
C3 -2.028 -0.662 -0.647 -0.028 0.014 -0.096 -1.056 -3.852 10.804 0.531
C4 -0.731 -0.367 0.153 -0.062 0.053 0.029 -0.817 -3.536 -6.814 0.167
C5 -0.444 1.008 -0.010 -0.132 -0.054 -0.124 4.627 2.429 3.820 0.608
C6 1.104 1.286 0.559 0.056 -0.027 -0.199 -8.457 2.373 7.267 0.992
C7 2.076 0.539 0.111 -0.073 0.037 0.036 7.510 -4.352 -6.530 0.472
C8 3.631 0.869 0.849 0.161 0.092 0.086 -4.312 -1.917 0.107 0.431
Cl9 4.752 0.107 -0.209 -0.101 0.076 -0.115 1.304 -0.247 -0.265 0.060
C10 1.686 -0.959 0.067 -0.106 0.022 -0.017 2.840 -2.697 -1.633 0.166
C11 0.283 -1.325 -0.708 -0.147 -0.091 -0.156 2.121 4.778 1.714 0.507
H12 -4.531 -1.361 -0.629 0.009 -0.110 -0.158 1.014 1.701 1.012 0.169
H13 -4.503 -0.112 -1.557 -0.215 -0.294 -0.067 1.354 2.127 -2.670 0.369
H14 -4.970 0.187 0.037 0.039 -0.168 -0.088 -2.215 1.068 0.830 0.169
H15 -2.118 -0.203 -1.484 -0.160 0.133 0.112 -0.167 2.397 -5.735 0.148
H16 -2.390 -1.830 -0.541 -0.171 -0.078 0.020 1.117 2.872 -0.907 0.217
H17 -0.723 -0.699 1.119 0.034 0.050 -0.046 -0.443 -0.850 2.426 0.085
H18 -0.966 1.625 0.688 0.121 -0.007 0.064 -0.931 0.495 -0.096 0.061
H19 -0.327 1.429 -0.933 -0.040 0.020 -0.009 -0.703 0.670 -2.802 -0.033
H20 0.970 0.900 1.831 -0.033 -0.131 0.015 0.232 1.185 -2.986 0.104
H21 1.270 2.322 0.663 -0.019 -0.055 -0.059 0.171 1.295 -0.178 0.032
H22 2.231 0.743 -1.099 0.002 -0.094 -0.135 0.118 0.042 2.572 0.175
H23 3.541 0.317 1.863 0.065 -0.054 0.091 0.555 1.242 -1.567 0.087
H24 3.755 1.953 0.883 0.076 0.110 0.077 0.079 -0.329 0.209 0.007
H25 1.703 -1.236 1.117 -0.072 0.091 -0.007 -0.407 -0.677 0.208 0.017
H26 2.671 -1.565 -0.469 0.107 -0.012 -0.039 -2.814 1.547 1.516 0.189
H27 0.527 -0.713 -1.735 0.054 0.250 -0.122 -1.321 -2.378 1.827 0.444
H28 -0.212 -2.316 -0.588 -0.402 -0.018 -0.080 1.393 0.428 -0.886 0.248

Sum of the work: 7.065 eV. Energy above the relaxed shape: 7.554 eV